# Acidities (computed, gas phase, 298.15 K, from a machine-learned potential, ±2 kJ/mol)

## C=CCCC(C=C)B(O)O

ion formed: atom, deprotonation enthalpy (kJ/mol)
- C=CCCC(C=C)B([O-])O: O, 1479.9

## CC(C)CC#CCC=O

- CC(C)CC#C[CH-]C=O: C, 1459.0